Computed conformers (gas phase, atoms numbered as in the SMILES, hydrogens last, ±0.1 kcal/mol)

**C[Si](C)(CC(N)=O)[C@]12CCNC[C@@H](C=O)[C@@H]1CCN2**

{"conformer": "1", "shape": "C1-Si2-C4-C5 -130°; Si2-C4-C5-N6 -77°; C4-C5-N6-H28 169°; C1-Si2-C8-C9 87°; C12-C13-C14-O15 -129°; hydrogen bond N6-H···N19 2.09 Å", "relative_energy_kcal_per_mol": 0.00}
{"conformer": "2", "shape": "C1-Si2-C4-C5 -28°; Si2-C4-C5-N6 109°; C4-C5-N6-H28 176°; C1-Si2-C8-C9 69°; C12-C13-C14-O15 -127°", "relative_energy_kcal_per_mol": 0.44}
{"conformer": "3", "shape": "C1-Si2-C4-C5 71°; Si2-C4-C5-N6 -87°; C4-C5-N6-H28 167°; C1-Si2-C8-C9 -169°; C12-C13-C14-O15 1°", "relative_energy_kcal_per_mol": 0.53}
{"conformer": "4", "shape": "C1-Si2-C4-C5 -71°; Si2-C4-C5-N6 -122°; C4-C5-N6-H28 -173°; C1-Si2-C8-C9 62°; C12-C13-C14-O15 -127°", "relative_energy_kcal_per_mol": 1.24}
{"conformer": "5", "shape": "C1-Si2-C4-C5 39°; Si2-C4-C5-N6 -88°; C4-C5-N6-H28 174°; C1-Si2-C8-C9 -45°; C12-C13-C14-O15 -128°", "relative_energy_kcal_per_mol": 1.88}

**C[Si](C)(CC(N)=O)c1nccn1CCCN1CCCCC1**

{"conformer": "1", "shape": "C1-Si2-C4-C5 -158°; Si2-C4-C5-N6 -82°; C4-C5-N6-H30 171°; C1-Si2-C8-N9 -130°; C11-N12-C13-C14 84°; C15 on N16 equatorial; hydrogen bond N6-H···N9 2.05 Å", "relative_energy_kcal_per_mol": 0.00}
{"conformer": "2", "shape": "C1-Si2-C4-C5 25°; Si2-C4-C5-N6 77°; C4-C5-N6-H30 -171°; C1-Si2-C8-N9 -79°; C11-N12-C13-C14 -61°; C15 on N16 equatorial; hydrogen bond N6-H···N9 2.03 Å", "relative_energy_kcal_per_mol": 1.08}
{"conformer": "3", "shape": "C1-Si2-C4-C5 -159°; Si2-C4-C5-N6 -82°; C4-C5-N6-H30 14°; C1-Si2-C8-N9 -124°; C11-N12-C13-C14 59°; C15 on N16 equatorial; hydrogen bond N6-H···N9 2.07 Å", "relative_energy_kcal_per_mol": 2.30}
{"conformer": "4", "shape": "C1-Si2-C4-C5 -166°; Si2-C4-C5-N6 -86°; C4-C5-N6-H30 170°; C1-Si2-C8-N9 -110°; C11-N12-C13-C14 -88°; C15 on N16 equatorial; hydrogen bond N6-H···N9 2.10 Å", "relative_energy_kcal_per_mol": 2.87}
{"conformer": "5", "shape": "C1-Si2-C4-C5 -150°; Si2-C4-C5-N6 -78°; C4-C5-N6-H30 171°; C1-Si2-C8-N9 -150°; C11-N12-C13-C14 -100°; C15 on N16 equatorial; hydrogen bond N6-H···N9 2.04 Å", "relative_energy_kcal_per_mol": 3.17}